Bond dissociation enthalpy by substituent (calculated, gas phase, 298.15 K, machine-learned potential, ±0.5 kcal/mol):

substituent      molecule                    product                              bond dissociation enthalpy (kcal/mol)
dimethylamino    CN(C)C1CCN(N(C)C)C1         CN(C)C1[CH]N(N(C)C)CC1 + [H]         90.3
benzyl           CN(C)C1CCN(Cc2ccccc2)C1     CN(C)C1[CH]N(Cc2ccccc2)CC1 + [H]     91.0
acetyl           CC(=O)N1CCC(N(C)C)C1        CC(=O)N1[CH]C(N(C)C)CC1 + [H]        91.6
carbamoyl        CN(C)C1CCN(C(N)=O)C1        CN(C)C1[CH]N(C(N)=O)CC1 + [H]        91.8
cyclopropyl      CN(C)C1CCN(C2CC2)C1         CN(C)C1[CH]N(C2CC2)CC1 + [H]         91.8
methoxycarbonyl  COC(=O)N1CCC(N(C)C)C1       COC(=O)N1[CH]C(N(C)C)CC1 + [H]       92.7
acetoxy          CC(=O)ON1CCC(N(C)C)C1       CC(=O)ON1[CH]C(N(C)C)CC1 + [H]       92.9
carboxy          CN(C)C1CCN(C(=O)O)C1        CN(C)C1[CH]N(C(=O)O)CC1 + [H]        93.1
nitro            CN(C)C1CCN([N+](=O)[O-])C1  CN(C)C1[CH]N([N+](=O)[O-])CC1 + [H]  93.1
hydroxy          CN(C)C1CCN(O)C1             CN(C)C1[CH]N(O)CC1 + [H]             93.6
methylsulfonyl   CN(C)C1CCN(S(C)(=O)=O)C1    CN(C)C1[CH]N(S(C)(=O)=O)CC1 + [H]    93.7
trifluoromethyl  CN(C)C1CCN(C(F)(F)F)C1      CN(C)C1[CH]N(C(F)(F)F)CC1 + [H]      94.5

substituent      molecule                product                          bond dissociation enthalpy (kcal/mol)
cyano            N#CCOC(=O)CC(=O)OO      [CH2]C#N + [O]C(=O)CC(=O)OO      78.0
methylthio       CSCOC(=O)CC(=O)OO       [CH2]SC + [O]C(=O)CC(=O)OO       83.8
carboxy          O=C(O)COC(=O)CC(=O)OO   [CH2]C(=O)O + [O]C(=O)CC(=O)OO   85.1
mercapto         O=C(CC(=O)OCS)OO        [O]C(=O)CC(=O)OO + [CH2]S        85.3
methoxycarbonyl  COC(=O)COC(=O)CC(=O)OO  [CH2]C(=O)OC + [O]C(=O)CC(=O)OO  86.8
H                COC(=O)CC(=O)OO         [CH3] + [O]C(=O)CC(=O)OO         90.0
methyl           CCOC(=O)CC(=O)OO        [CH2]C + [O]C(=O)CC(=O)OO        92.3
isopropyl        CC(C)COC(=O)CC(=O)OO    [CH2]C(C)C + [O]C(=O)CC(=O)OO    93.2

substituent  molecule                         product                                   bond dissociation enthalpy (kcal/mol)
H            N=CCc1ccc(C(F)(F)F)cc1           N=C[CH]c1ccc(C(F)(F)F)cc1 + [H]           82.2
ethynyl      C#CC(=N)Cc1ccc(C(F)(F)F)cc1      C#CC(=N)[CH]c1ccc(C(F)(F)F)cc1 + [H]      83.3
2-furyl      N=C(Cc1ccc(C(F)(F)F)cc1)c1ccco1  N=C([CH]c1ccc(C(F)(F)F)cc1)c1ccco1 + [H]  84.3
vinyl        C=CC(=N)Cc1ccc(C(F)(F)F)cc1      C=CC(=N)[CH]c1ccc(C(F)(F)F)cc1 + [H]      86.6
amino        N=C(N)Cc1ccc(C(F)(F)F)cc1        N=C(N)[CH]c1ccc(C(F)(F)F)cc1 + [H]        87.3
methoxy      COC(=N)Cc1ccc(C(F)(F)F)cc1       COC(=N)[CH]c1ccc(C(F)(F)F)cc1 + [H]       87.6